# Bonds broken and formed, computed (isolated molecules, 298.15 K, bond dissociation enthalpies in kcal/mol, ±0.6 kcal/mol)

C=C(C)COC(=O)CCOC + chlorine (ClCl) → C=C(C)C(Cl)OC(=O)CCOC + hydrogen chloride (Cl); broken C-H in C=C(C)COC(=O)CCOC 86.7, Cl-Cl in chlorine (ClCl) 57.8; formed C-Cl in C=C(C)C(Cl)OC(=O)CCOC 71.8, H-Cl in hydrogen chloride (Cl) 103.0; ΔH 144.5 - 174.8 = -30.3 kcal/mol

CC1CCCC(C(C)C)N1 + hydrogen peroxide (OO) → 2-propanol (CC(C)O) + CC1CCCC(O)N1; broken C-C in CC1CCCC(C(C)C)N1 80.3, O-O in hydrogen peroxide (OO) 50.1; formed C-O in 2-propanol (CC(C)O) 95.4, C-O in CC1CCCC(O)N1 93.6; ΔH 130.4 - 189.0 = -58.6 kcal/mol